**Reaction enthalpies from bond strengths (calculated, isolated molecules, 298.15 K, bond dissociation enthalpies in kcal/mol, ±0.5 kcal/mol)**

CSCCCCC(=O)O + S (hydrogen sulfide) → O=C(O)CCCCS + CS (methanethiol)
Broken: C-S in CSCCCCC(=O)O 72.8, S-H in S (hydrogen sulfide) 90.9
Formed: C-S in O=C(O)CCCCS 74.8, S-H in CS (methanethiol) 86.1
ΔH = 163.7 - 160.9 = 2.8 kcal/mol